Bonds broken and formed, computed (isolated molecules, 298.15 K, bond dissociation enthalpies in kJ/mol, ±3 kJ/mol)

COC(=O)C1CCC(=O)C(C(C)=O)C1 + N (ammonia) → COC(=O)C1CCC(=O)C(N)C1 + CC=O (acetaldehyde): ΔH 56.5 kJ/mol
  broken: C-C in COC(=O)C1CCC(=O)C(C(C)=O)C1 311.7, N-H in N (ammonia) 448.6
  formed: C-N in COC(=O)C1CCC(=O)C(N)C1 330.9, C-H in CC=O (acetaldehyde) 372.9

COC(=O)C1CCC(=O)C(C(C)C)C1 + ClCl (chlorine) → Cl (hydrogen chloride) + COC(=O)C1CCC(=O)C(Cl)(C(C)C)C1: ΔH -126.1 kJ/mol
  broken: H-C in COC(=O)C1CCC(=O)C(C(C)C)C1 368.3, Cl-Cl in ClCl (chlorine) 242.0
  formed: H-Cl in Cl (hydrogen chloride) 431.1, C-Cl in COC(=O)C1CCC(=O)C(Cl)(C(C)C)C1 305.3

COC(=O)C1CCC(=O)C(C)C1 + Cl (hydrogen chloride) → CC1CC(Cl)CCC1=O + COC=O (methyl formate): ΔH 43.8 kJ/mol
  broken: C-C in COC(=O)C1CCC(=O)C(C)C1 387.4, Cl-H in Cl (hydrogen chloride) 431.1
  formed: C-Cl in CC1CC(Cl)CCC1=O 358.8, C-H in COC=O (methyl formate) 415.9

COC(=O)C1CCC(=O)C(C=O)C1 + ClCl (chlorine) → Cl (hydrogen chloride) + COC(=O)C1(Cl)CCC(=O)C(C=O)C1: ΔH -120.8 kJ/mol
  broken: H-C in COC(=O)C1CCC(=O)C(C=O)C1 381.8, Cl-Cl in ClCl (chlorine) 242.0
  formed: H-Cl in Cl (hydrogen chloride) 431.1, C-Cl in COC(=O)C1(Cl)CCC(=O)C(C=O)C1 313.5